Calculated isomers of C7H13BO4 (isolated molecules, 298.15 K, machine-learned potential, ±0.5 kcal/mol):

isomer: enthalpy above the lowest of these (kcal/mol)
C=C(C)[C@@H](CB(O)O)OC(C)=O: 0.0
C=C(C)C[C@@H](OC(C)=O)B(O)O: 5.0
CC(=O)O[C@@H](CC1CC1)B(O)O: 12.8
CC(C)C(=O)/C=C\[C@@H](O)B(O)O: 12.9
C=C(CO/C=C\CCO)B(O)O: 37.7